## Computed enthalpies of isomers of C9H16NOP (gas phase, 298.15 K, from a machine-learned potential, ±0.9 kJ/mol)

isomer	relative enthalpy (kJ/mol)
CC(=O)N/C=C/[C@@H]1C[C@H]1P(C)C	5
CC(=O)N/C=C\[C@@H]1C[C@@H]1P(C)C	5
CC(=O)N/C=C/[C@@H]1C[C@@H]1P(C)C	5
CC(=O)N/C=C\[C@@H]1C[C@H]1P(C)C	0